**Geometry and vibrations of CSc1cncc2c1C[C@H]2N(C)[C@]1(C#C[C@H]2CCCS2)CCCS1, C19H24N2S3, computed (isolated molecules, Å, at the energy minimum)**

48
CSc1cncc2c1C[C@H]2N(C)[C@]1(C#C[C@H]2CCCS2)CCCS1 C19H24N2S3
C 6.1191 -3.4276 -1.5463
S 5.1569 -1.9318 -1.2869
C 3.5203 -2.5478 -1.2153
C 3.1361 -3.8928 -1.3453
N 1.8752 -4.3455 -1.2973
C 0.8691 -3.4832 -1.1009
C 1.1576 -2.1375 -0.9602
C 2.4577 -1.6745 -1.0312
C 2.0793 -0.2209 -0.8586
C 0.5872 -0.7586 -0.6771
N -0.4829 -0.2854 -1.5276
C -0.1400 -0.2911 -2.9438
C -1.0945 0.9372 -1.0539
C -1.5671 0.7633 0.3221
C -2.0291 0.6772 1.4343
C -2.5538 0.5978 2.7881
C -1.5222 0.9337 3.8682
C -2.3163 1.2914 5.1143
C -3.3386 2.3335 4.6773
S -3.9246 1.8048 3.0326
C -2.2698 1.4151 -1.9189
C -2.5227 2.8673 -1.5539
C -1.1814 3.5801 -1.7000
S 0.0813 2.4217 -1.0795
H 5.8483 -3.9127 -2.4810
H 7.1552 -3.1034 -1.6006
H 6.0052 -4.1185 -0.7145
H 3.8841 -4.6575 -1.5036
H -0.1304 -3.8951 -1.0682
H 2.2185 0.3870 -1.7513
H 2.5014 0.3019 -0.0014
H 0.2620 -0.6585 0.3569
H -1.0335 -0.4149 -3.5505
H 0.3789 0.6232 -3.2522
H 0.5080 -1.1432 -3.1363
H -2.9595 -0.3990 2.9629
H -0.8472 0.0920 4.0217
H -0.9329 1.7897 3.5365
H -2.8309 0.4062 5.4914
H -1.6784 1.6767 5.9095
H -4.1904 2.3940 5.3500
H -2.8823 3.3181 4.5940
H -3.1319 0.7728 -1.7441
H -1.9909 1.3543 -2.9698
H -2.8724 2.9353 -0.5235
H -3.2747 3.3181 -2.2012
H -1.1327 4.4988 -1.1211
H -0.9705 3.8081 -2.7438

Harmonic vibrations (cm^-1): 8, 19, 22, 38, 45, 49, 61, 74, 90, 95, 123, 152, 161, 176, 189, 219, 230, 242, 252, 254, 277, 287, 297, 309, 341, 409, 414, 444, 460, 468, 475, 494, 512, 513, 517, 540, 556, 596, 617, 647, 686, 698, 700, 708, 732, 748, 761, 795, 858, 866, 881, 889, 890, 908, 919, 921, 942, 952, 972, 976, 989, 991, 1005, 1031, 1042, 1052, 1059, 1066, 1104, 1112, 1119, 1132, 1133, 1146, 1151, 1186, 1188, 1195, 1206, 1226, 1226, 1235, 1244, 1272, 1278, 1288, 1289, 1297, 1298, 1315, 1320, 1343, 1356, 1359, 1374, 1378, 1397, 1443, 1453, 1465, 1476, 1478, 1482, 1488, 1490, 1491, 1496, 1504, 1508, 1510, 1528, 1611, 1622, 2302, 2998, 3048, 3048, 3051, 3056, 3059, 3061, 3066, 3066, 3068, 3096, 3100, 3100, 3105, 3111, 3123, 3125, 3128, 3128, 3137, 3140, 3151, 3185, 3189
Zero-point energy: 248.1 kcal/mol
Entropy at 298.15 K (vibrations below 60 cm^-1 counted as 60): 698.0 J/(mol K)
Rotational constants (GHz): 0.294, 0.091, 0.080